Geometry of CO[C@](O)(Cc1ccco1)[C@H]1CO1, C9H12O4 (computed, gas phase, Å, at the energy minimum):

25
CO[C@](O)(Cc1ccco1)[C@H]1CO1 C9H12O4
H 1.7782 0.4096 -0.6859
H 0.5142 1.0151 3.0471
C 0.6340 -0.4321 0.8976
C 1.3839 -2.5576 -0.3608
O 1.8004 -0.5642 1.6565
H -0.5914 1.8613 1.9286
H 1.7465 -1.4371 2.0682
H -2.3200 1.0343 -3.5474
O 0.7712 -2.9000 0.8932
H -3.0246 2.4509 -1.3209
C 0.3151 -1.7389 0.1970
C -1.7769 1.1359 -2.6251
C -0.5086 0.5627 -2.2863
C -2.1629 1.8491 -1.5412
H 0.1138 -0.0636 -2.9012
O -1.2312 1.7622 -0.5542
H 2.4058 -2.2114 -0.2780
H -0.6871 -1.8130 -0.2030
O -0.4947 -0.2038 1.7021
C -0.4360 0.9571 2.5176
C -0.2256 0.9698 -1.0221
H -1.2441 0.8608 3.2360
C 0.9059 0.6970 -0.1016
H 1.1631 -3.2403 -1.1699
H 1.1712 1.5962 0.4538

Rotational constants (GHz): 1.308, 0.613, 0.486